**Computed conformers (gas phase, atoms numbered as in the SMILES, hydrogens last, from a machine-learned potential, ±0.004 eV)**

C[C@@H](Oc1c(C(F)(F)F)cnn1C)[C@@H](NNC=O)[Si](C)(C)CNN:

conformer: shape | ΔE (eV)
- 1: C1-C2-O3-C4 -77°; C2-O3-C4-C5 -65°; C4-C5-C6-F7 -153°; C1-C2-C14-N15 -56°; C2-C14-N15-N16 -69° | 0.000
- 2: C1-C2-O3-C4 -139°; C2-O3-C4-C5 54°; C4-C5-C6-F7 155°; C1-C2-C14-N15 179°; C2-C14-N15-N16 -64° | 0.090
- 3: C1-C2-O3-C4 -148°; C2-O3-C4-C5 61°; C4-C5-C6-F7 19°; C1-C2-C14-N15 -56°; C2-C14-N15-N16 -176° | 0.151
- 4: C1-C2-O3-C4 -65°; C2-O3-C4-C5 -41°; C4-C5-C6-F7 -168°; C1-C2-C14-N15 68°; C2-C14-N15-N16 81° | 0.187
- 5: C1-C2-O3-C4 -54°; C2-O3-C4-C5 -47°; C4-C5-C6-F7 -46°; C1-C2-C14-N15 70°; C2-C14-N15-N16 -83° | 0.256

C#Cc1ccccc1SC[C@@H]1C[C@@H]2CN[C@@H](Cl)N[C@H]2S[C@@H](C#N)C1:

- 1: C7-C8-S9-C10 116°; C8-S9-C10-C11 -48°; S9-C10-C11-C12 -62° | 0.000
- 2: C7-C8-S9-C10 78°; C8-S9-C10-C11 67°; S9-C10-C11-C12 -171°; C12 on C13 equatorial; Cl17 on C16 equatorial; S20 on C19 equatorial | 0.149
- 3: C7-C8-S9-C10 -121°; C8-S9-C10-C11 73°; S9-C10-C11-C12 -80°; C12 on C13 equatorial; Cl17 on C16 equatorial; S20 on C19 equatorial | 0.151
- 4: C7-C8-S9-C10 69°; C8-S9-C10-C11 57°; S9-C10-C11-C12 -172° | 0.239
- 5: C7-C8-S9-C10 66°; C8-S9-C10-C11 81°; S9-C10-C11-C12 56°; C12 on C13 equatorial; Cl17 on C16 equatorial; S20 on C19 equatorial | 0.255

C#Cc1ccccc1SC[C@@H]1C[C@@H]2CN[C@@H](Cl)N[C@H]2S[C@H](C#N)C1:

- 1: C7-C8-S9-C10 114°; C8-S9-C10-C11 -52°; S9-C10-C11-C12 -64° | 0.000
- 2: C7-C8-S9-C10 -122°; C8-S9-C10-C11 93°; S9-C10-C11-C12 -66° | 0.124
- 3: C7-C8-S9-C10 118°; C8-S9-C10-C11 -153°; S9-C10-C11-C12 -169°; C12 on C13 equatorial; Cl17 on C16 equatorial; S20 on C19 equatorial | 0.264

C#Cc1ccccc1SC[C@@H]1C[C@@H]2CN[C@H](Cl)N[C@@H]2S[C@@H](C#N)C1:

- 1: C7-C8-S9-C10 -16°; C8-S9-C10-C11 -66°; S9-C10-C11-C12 -65°; C12 on C13 equatorial; Cl17 on C16 axial; S20 on C19 axial | 0.000
- 2: C7-C8-S9-C10 119°; C8-S9-C10-C11 -75°; S9-C10-C11-C12 70°; C12 on C13 equatorial; Cl17 on C16 axial; S20 on C19 axial | 0.059
- 3: C7-C8-S9-C10 112°; C8-S9-C10-C11 168°; S9-C10-C11-C12 -70°; C12 on C13 equatorial; Cl17 on C16 axial; S20 on C19 axial | 0.067
- 4: C7-C8-S9-C10 -121°; C8-S9-C10-C11 67°; S9-C10-C11-C12 50°; C12 on C13 equatorial; Cl17 on C16 axial; S20 on C19 axial | 0.071
- 5: C7-C8-S9-C10 122°; C8-S9-C10-C11 -93°; S9-C10-C11-C12 -168°; C12 on C13 equatorial; Cl17 on C16 axial; S20 on C19 axial | 0.087